**Computed conformers of C=C[C@H](S/C=C/c1cccs1)c1ccccc1 (isolated molecules, atoms numbered as in the SMILES, hydrogens last, ±0.1 kcal/mol)**

| conformer | shape | energy above the lowest (kcal/mol) |
| --- | --- | --- |
| 1 | C1-C2-C3-S4 -111°; C2-C3-S4-C5 62°; C3-S4-C5-C6 143°; C5-C6-C7-C8 175°; C2-C3-C12-C13 -117° | 0.00 |
| 2 | C1-C2-C3-S4 -110°; C2-C3-S4-C5 -173°; C3-S4-C5-C6 -141°; C5-C6-C7-C8 -178°; C2-C3-C12-C13 -121° | 0.38 |
| 3 | C1-C2-C3-S4 -109°; C2-C3-S4-C5 -173°; C3-S4-C5-C6 174°; C5-C6-C7-C8 -179°; C2-C3-C12-C13 -116° | 1.11 |
| 4 | C1-C2-C3-S4 -111°; C2-C3-S4-C5 -173°; C3-S4-C5-C6 -143°; C5-C6-C7-C8 11°; C2-C3-C12-C13 61° | 1.36 |